Star of single atoms of B, B20, computed:

Start (Å):
B (-0.53, 4.17, 0.08); B (-1.01, 2.57, -0.02); B (-1.45, 1.03, 0.08); B (-2.15, -0.62, -0.07); B (-2.54, -2.05, 0.06); B (-2.97, -3.67, 0.01); B (-1.46, -3.22, -0.01); B (-0.14, -2.17, -0.05); B (1.22, -1.45, -0.01); B (2.45, -0.25, 0.12); B (3.80, 0.58, 0.02); B (5.11, 1.69, -0.00); B (2.50, 1.83, 0.08); B (0.86, 1.85, -0.02); B (-2.41, 1.74, 0.07); B (-4.08, 1.75, 0.07); B (-3.83, 0.54, 0.15); B (1.60, -3.21, -0.02); B (2.83, -4.16, 0.02); B (2.46, -2.13, -0.04)

Relaxed: B20
Energy released: 28.2 eV, ±2%

Relaxed positions (Å):
B 1.01 2.55 -0.47
B -0.56 2.78 -0.33
B -1.68 1.44 0.13
B -2.34 -0.30 0.16
B -1.96 -1.80 -0.30
B -1.84 -3.28 -0.68
B -0.66 -4.26 -0.45
B -0.45 -2.62 0.01
B 1.04 -2.25 0.44
B 2.89 -0.30 0.32
B 3.36 1.11 -0.05
B 2.56 2.37 -0.44
B 1.64 0.96 -0.04
B 0.01 1.25 -0.07
B -2.03 3.19 -0.02
B -3.20 2.32 0.48
B -3.25 0.81 0.70
B 0.79 -3.93 0.08
B 2.25 -3.34 0.48
B 2.67 -1.89 0.57